**Conformers (computed, gas phase, atoms numbered as in the SMILES, hydrogens last, ±0.1 kcal/mol)**

C1CNCC[C@H]2[C@H](C1)CS[C@H]1CNCC[C@@H]21

| conformer | shape | energy above the lowest (kcal/mol) |
| --- | --- | --- |
| 1 | differs in other angles | 0.00 |
| 2 | differs in other angles | 0.21 |
| 3 | differs in other angles | 0.91 |
| 4 | differs in other angles | 3.23 |
| 5 | differs in other angles | 4.14 |

C1CNCC[C@H]2[C@@H](C1)CS[C@H]1CNCC[C@H]21

| conformer | shape | energy above the lowest (kcal/mol) |
| --- | --- | --- |
| 1 | C5 on C6 equatorial; C8 on C7 axial; C12 on C11 equatorial; C15 on C16 equatorial; S10 on C11 equatorial; C6 on C16 equatorial | 0.00 |
| 2 | C5 on C6 equatorial; C8 on C7 axial; C12 on C11 equatorial; C15 on C16 equatorial; S10 on C11 equatorial; C6 on C16 equatorial | 1.54 |
| 3 | C5 on C6 equatorial; C8 on C7 axial; C12 on C11 equatorial; C15 on C16 equatorial; S10 on C11 equatorial; C6 on C16 equatorial | 4.64 |
| 4 | differs in other angles | 6.68 |